Calculated electron affinities of radicals (gas phase, 298.15 K, ±1.9 kJ/mol):

| radical | anion | electron affinity (kJ/mol) |
| --- | --- | --- |
| C=CCC([O])CCO | C=CCC([O-])CCO | 267.4 |
| C=CCC(O)CC[O] | C=CCC(O)CC[O-] | 253.7 |
| C=CCC([O])COC | C=CCC([O-])COC | 213.7 |
| C=CCC([O])COO | C=CCC([O-])COO | 283.2 |
| C=CCC(O)CO[O] | C=CCC(O)CO[O-] | 200.2 |
| C=CCC(O)C[S] | C=CCC(O)C[S-] | 243.7 |
| [CH2]C(=O)CC(O)CBr | [CH2-]C(=O)CC(O)CBr | 252.2 |
| CC(=O)[CH]C(O)CBr | CC(=O)[CH-]C(O)CBr | 242.6 |
| CC(=O)CC([O])CBr | CC(=O)CC([O-])CBr | 268.6 |
| [CH2]C(=O)NCC(O)CF | [CH2-]C(=O)NCC(O)CF | 203.7 |
| CC(=O)[N]CC(O)CF | CC(=O)[N-]CC(O)CF | 310.3 |
| CC(=O)NCC([O])CF | CC(=O)NCC([O-])CF | 281.6 |
| [CH2]C(=O)NCC(O)CS | [CH2-]C(=O)NCC(O)CS | 199.6 |
| CC(=O)[N]CC(O)CS | CC(=O)[N-]CC(O)CS | 307.0 |
| CC(=O)NCC([O])CS | CC(=O)NCC([O-])CS | 276.2 |
| CC(=O)NCC(O)C[S] | CC(=O)NCC(O)C[S-] | 281.2 |
| [CH2]C(=O)OCC(O)CN | [CH2-]C(=O)OCC(O)CN | 209.4 |
| CC(=O)OCC([O])CN | CC(=O)OCC([O-])CN | 231.9 |
| CC(=O)OCC(O)C[NH] | CC(=O)OCC(O)C[NH-] | 147.9 |
| CC(C)CC([O])CBr | CC(C)CC([O-])CBr | 251.5 |
| CC(C)CC([O])CC=O | CC(C)CC([O-])CC=O | 242.7 |
| CC(C)CC(O)[CH]C=O | CC(C)CC(O)[CH-]C=O | 219.9 |
| CC(C)CC([O])CF | CC(C)CC([O-])CF | 229.7 |
| CC(C)CC([O])CN | CC(C)CC([O-])CN | 210.5 |
| CC(C)CC(O)C[NH] | CC(C)CC(O)C[NH-] | 137.5 |